Reaction thermochemistry, calculated (isolated molecules, 298.15 K, ±0.6 kcal/mol)

reaction                                                                    type                                heat of reaction (kcal/mol)
C=CCCC(C)ON=O + hydrogen, [H][H] → CCCCC(C)ON=O                             hydrogenation of the C=C bond       -29.7
C=CCCC(C)ON=O + chlorine, ClCl → C=CCC(Cl)C(C)ON=O + hydrogen chloride, Cl  chlorination of a saturated carbon  -29.1